**Calculated conformers (isolated molecules, atoms numbered as in the SMILES, hydrogens last, ±0.4 kJ/mol)**

CC(=O)[C@@H](O)CC(=O)CCCO:

conformer,shape,ΔE (kJ/mol)
1,C1-C2-C4-O5 -177°; C2-C4-O5-H17 -7°; C2-C4-C6-C7 -62°; C4-C6-C7-O8 66°; C6-C7-C9-C10 179°; hydrogen bond O5-H···O3 1.96 Å; hydrogen bond O12-H···O8 2.13 Å,0.00
2,C1-C2-C4-O5 -177°; C2-C4-O5-H17 -6°; C2-C4-C6-C7 -62°; C4-C6-C7-O8 65°; C6-C7-C9-C10 -180°; hydrogen bond O5-H···O3 1.96 Å,3.60
3,C1-C2-C4-O5 13°; C2-C4-O5-H17 70°; C2-C4-C6-C7 -65°; C4-C6-C7-O8 0°; C6-C7-C9-C10 134°; hydrogen bond O5-H···O8 2.12 Å,4.80
4,C1-C2-C4-O5 -168°; C2-C4-O5-H17 -14°; C2-C4-C6-C7 -54°; C4-C6-C7-O8 109°; C6-C7-C9-C10 149°; hydrogen bond O5-H···O3 1.99 Å,6.90
5,C1-C2-C4-O5 32°; C2-C4-O5-H17 -166°; C2-C4-C6-C7 68°; C4-C6-C7-O8 50°; C6-C7-C9-C10 165°; hydrogen bond O12-H···O3 2.05 Å,7.85

CC(=O)[C@@H](O)CC(=O)CCl:

conformer,shape,ΔE (kJ/mol)
1,C1-C2-C4-O5 -175°; C2-C4-O5-H15 -9°; C2-C4-C6-C7 -63°; C4-C6-C7-O8 70°; C6-C7-C9-Cl10 -60°; hydrogen bond O5-H···O3 1.96 Å,0.00
2,C1-C2-C4-O5 44°; C2-C4-O5-H15 75°; C2-C4-C6-C7 -58°; C4-C6-C7-O8 -37°; C6-C7-C9-Cl10 48°; hydrogen bond O5-H···O8 2.02 Å,0.13
3,C1-C2-C4-O5 -179°; C2-C4-O5-H15 -3°; C2-C4-C6-C7 179°; C4-C6-C7-O8 -76°; C6-C7-C9-Cl10 60°; hydrogen bond O5-H···O3 1.97 Å,2.79
4,C1-C2-C4-O5 39°; C2-C4-O5-H15 75°; C2-C4-C6-C7 -59°; C4-C6-C7-O8 -38°; C6-C7-C9-Cl10 173°; hydrogen bond O5-H···O8 2.01 Å,3.96
5,C1-C2-C4-O5 13°; C2-C4-O5-H15 -173°; C2-C4-C6-C7 174°; C4-C6-C7-O8 9°; C6-C7-C9-Cl10 -32°; hydrogen bond O5-H···O8 2.12 Å,5.26

19
CC(=O)[C@@H](O)CC(=O)CCl conformer 1, 0.00 kJ/mol
C -0.782 1.819 -1.603
C 0.327 1.579 -0.625
O 0.749 2.439 0.118
C 0.990 0.205 -0.591
O 1.923 0.159 0.457
C 0.008 -0.954 -0.428
C -0.696 -0.814 0.904
O -1.496 0.073 1.099
C -0.319 -1.767 2.014
Cl -0.654 -3.444 1.510
H -0.621 1.271 -2.530
H -1.708 1.462 -1.152
H -0.869 2.882 -1.802
H 1.496 0.090 -1.558
H 1.984 1.070 0.780
H 0.562 -1.888 -0.482
H -0.736 -0.944 -1.224
H 0.747 -1.688 2.214
H -0.905 -1.552 2.900

19
CC(=O)[C@@H](O)CC(=O)CCl conformer 2, 0.13 kJ/mol
C 2.487 -0.978 -0.843
C 1.320 -0.085 -0.541
O 1.427 0.948 0.087
C -0.047 -0.536 -1.068
O -0.250 -1.915 -0.845
C -1.152 0.334 -0.485
C -1.133 0.278 1.022
O -0.864 -0.745 1.619
C -1.418 1.540 1.802
Cl -2.872 2.362 1.184
H 2.369 -1.916 -0.303
H 2.507 -1.228 -1.903
H 3.409 -0.488 -0.547
H -0.026 -0.406 -2.153
H -0.434 -2.004 0.099
H -2.117 -0.040 -0.831
H -1.055 1.364 -0.822
H -1.574 1.298 2.847
H -0.576 2.218 1.682

19
CC(=O)[C@@H](O)CC(=O)CCl conformer 3, 2.79 kJ/mol
C -1.444 1.379 -1.941
C -0.206 1.583 -1.119
O 0.243 2.681 -0.869
C 0.510 0.358 -0.577
O 1.628 0.750 0.174
C -0.420 -0.494 0.290
C 0.363 -1.701 0.761
O 0.588 -2.629 0.019
C 0.928 -1.679 2.163
Cl -0.392 -1.518 3.353
H -1.349 0.506 -2.585
H -2.289 1.206 -1.273
H -1.640 2.269 -2.531
H 0.828 -0.248 -1.434
H 1.661 1.715 0.103
H -1.261 -0.854 -0.300
H -0.783 0.099 1.128
H 1.453 -2.606 2.361
H 1.581 -0.818 2.276

19
CC(=O)[C@@H](O)CC(=O)CCl conformer 4, 3.96 kJ/mol
C 1.173 -1.484 -2.017
C 0.128 -0.850 -1.149
O -0.737 -0.119 -1.585
C 0.186 -1.168 0.349
O 1.514 -1.224 0.820
C -0.680 -0.187 1.129
C -0.217 1.235 0.900
O 0.958 1.512 0.805
C -1.322 2.257 0.786
Cl -0.738 3.916 0.716
H 2.130 -0.997 -1.831
H 1.301 -2.534 -1.758
H 0.898 -1.370 -3.061
H -0.220 -2.176 0.468
H 1.812 -0.306 0.879
H -1.727 -0.294 0.849
H -0.586 -0.404 2.195
H -1.874 2.035 -0.127
H -1.999 2.156 1.632